# Geometry and vibrations, computed (isolated molecules, Å, at the energy minimum)

## C=CCS/C=C\N, C5H9NS

16
C=CCS/C=C\N
C 2.63 0.44 0.30
C 1.77 0.16 1.28
C 0.41 0.78 1.38
S -0.91 -0.46 1.13
C -0.62 -0.90 -0.54
C -1.58 -0.78 -1.47
N -2.87 -0.34 -1.25
H 3.60 -0.04 0.26
H 2.39 1.16 -0.47
H 2.02 -0.57 2.04
H 0.29 1.58 0.65
H 0.23 1.17 2.38
H 0.33 -1.33 -0.80
H -1.38 -1.11 -2.48
H -3.00 0.15 -0.38
H -3.32 0.10 -2.03

Vibrational wavenumbers, cm⁻¹: 37, 79, 94, 200, 218, 310, 381, 411, 482, 586, 615, 633, 731, 755, 799, 893, 935, 946, 959, 1016, 1081, 1098, 1160, 1237, 1251, 1311, 1322, 1381, 1446, 1474, 1627, 1688, 1692, 3054, 3114, 3144, 3166, 3179, 3207, 3239, 3543, 3676
Zero-point energy: 83.2 kcal/mol
Entropy at 298.15 K (vibrations below 60 cm^-1 counted as 60): 383.9 J/(mol K)
Rotational constants (GHz): 4.337, 1.176, 1.014

## C=CCS/C=C/NC(C)=O, C7H11NOS

21
C=CCS/C=C/NC(C)=O
C -1.56 2.39 2.26
C -2.22 1.23 2.28
C -2.65 0.51 1.05
S -1.80 -1.08 0.84
C -0.15 -0.53 0.68
C 0.57 -0.83 -0.42
N 1.92 -0.55 -0.56
C 2.71 -0.79 -1.66
C 2.05 -1.45 -2.85
O 3.88 -0.48 -1.65
H -1.33 2.89 1.33
H -1.25 2.87 3.18
H -2.43 0.73 3.22
H -2.49 1.12 0.16
H -3.71 0.24 1.10
H 0.30 -0.01 1.51
H 0.10 -1.34 -1.25
H 2.40 -0.11 0.20
H 1.63 -2.42 -2.58
H 1.24 -0.83 -3.23
H 2.80 -1.58 -3.61

Vibrational wavenumbers, cm⁻¹: 29, 51, 70, 84, 113, 130, 171, 214, 278, 316, 345, 381, 412, 526, 552, 589, 608, 658, 755, 799, 826, 883, 906, 938, 958, 960, 1018, 1036, 1060, 1098, 1209, 1236, 1253, 1268, 1321, 1331, 1346, 1413, 1446, 1454, 1475, 1485, 1496, 1686, 1688, 1766, 3053, 3055, 3113, 3127, 3144, 3159, 3166, 3178, 3223, 3239, 3600
Zero-point energy: 106.8 kcal/mol
Entropy at 298.15 K (vibrations below 60 cm^-1 counted as 60): 460.1 J/(mol K)
Rotational constants (GHz): 2.340, 0.429, 0.383

## C=CCS/C=C/OC(F)(F)F, C6H7F3OS

18
C=CCS/C=C/OC(F)(F)F
C 0.72 -2.20 2.02
C 1.78 -1.67 1.42
C 1.90 -1.51 -0.06
S 1.92 0.24 -0.56
C 0.32 0.71 -0.03
C -0.50 1.34 -0.86
O -1.69 1.86 -0.38
C -2.59 2.21 -1.32
F -3.66 2.67 -0.70
F -2.12 3.17 -2.13
F -2.94 1.18 -2.09
H 0.66 -2.28 3.10
H -0.12 -2.57 1.45
H 2.61 -1.29 2.01
H 2.85 -1.90 -0.42
H 1.10 -2.03 -0.58
H 0.04 0.55 1.01
H -0.28 1.52 -1.90

Vibrational wavenumbers, cm⁻¹: 15, 47, 60, 69, 103, 125, 170, 259, 304, 325, 381, 411, 449, 481, 605, 624, 635, 685, 758, 809, 850, 893, 927, 940, 943, 960, 1017, 1100, 1148, 1212, 1233, 1238, 1255, 1281, 1323, 1324, 1349, 1448, 1476, 1687, 1688, 3057, 3117, 3144, 3168, 3182, 3217, 3240
Zero-point energy: 78.2 kcal/mol
Entropy at 298.15 K (vibrations below 60 cm^-1 counted as 60): 462.7 J/(mol K)
Rotational constants (GHz): 2.014, 0.364, 0.334

## C=CCS/C=C/S, C5H8S2

15
C=CCS/C=C/S
C 1.32 0.40 1.87
C 0.37 1.22 1.44
C -1.03 0.78 1.17
S -1.46 0.91 -0.60
C -0.32 -0.23 -1.27
C -0.72 -1.17 -2.14
S 0.32 -2.27 -3.02
H 1.12 -0.65 2.06
H 2.33 0.75 2.04
H 0.59 2.26 1.23
H -1.75 1.44 1.66
H -1.20 -0.24 1.50
H 0.72 -0.10 -1.01
H -1.76 -1.30 -2.38
H 1.48 -1.80 -2.56

Vibrational wavenumbers, cm⁻¹: 54, 78, 94, 132, 222, 259, 270, 341, 356, 411, 606, 756, 777, 780, 829, 895, 939, 946, 958, 978, 1018, 1099, 1235, 1243, 1255, 1303, 1322, 1447, 1476, 1610, 1687, 2704, 3055, 3114, 3144, 3156, 3166, 3184, 3239
Zero-point energy: 71.7 kcal/mol
Entropy at 298.15 K (vibrations below 60 cm^-1 counted as 60): 401.0 J/(mol K)
Rotational constants (GHz): 3.027, 0.812, 0.665

## C=CCS/C=C/S(C)(=O)=O, C6H10O2S2

20
C=CCS/C=C/S(C)(=O)=O
C -0.75 -1.70 2.47
C -0.73 -0.40 2.77
C 0.51 0.42 2.80
S 0.54 1.69 1.50
C 0.54 0.68 0.10
C 0.68 1.12 -1.15
S 0.72 -0.04 -2.46
C -0.80 0.24 -3.31
O 0.67 -1.36 -1.89
O 1.79 0.33 -3.34
H -1.67 -2.26 2.45
H 0.17 -2.24 2.26
H -1.66 0.12 2.97
H 0.59 0.99 3.73
H 1.40 -0.20 2.71
H 0.40 -0.39 0.27
H 0.84 2.16 -1.43
H -0.79 -0.44 -4.16
H -1.63 0.01 -2.65
H -0.83 1.27 -3.65

Vibrational wavenumbers, cm⁻¹: 24, 53, 72, 95, 128, 199, 209, 232, 265, 297, 317, 345, 410, 433, 508, 526, 606, 746, 760, 779, 831, 852, 900, 950, 962, 965, 977, 983, 1016, 1104, 1167, 1207, 1239, 1262, 1298, 1324, 1352, 1374, 1450, 1461, 1463, 1480, 1617, 1688, 3060, 3064, 3122, 3146, 3165, 3167, 3170, 3177, 3199, 3243
Zero-point energy: 96.4 kcal/mol
Entropy at 298.15 K (vibrations below 60 cm^-1 counted as 60): 457.9 J/(mol K)
Rotational constants (GHz): 1.824, 0.482, 0.424